# Calculated enthalpies of homolysis (gas phase, 298.15 K, machine-learned potential, ±0.5 kcal/mol)

## OCN1C=CC=CC1

| bond | radicals formed | enthalpy of homolysis (kcal/mol) |
| --- | --- | --- |
| C-O | [OH] + [CH2]N1C=CC=CC1 | 88.2 |
| C-N | [CH2]O + C1=CC[N]C=C1 | 62.9 |
| O-H | [O]CN1C=CC=CC1 + [H] | 106.0 |
| C-H | O[CH]N1C=CC=CC1 + [H] | 92.9 |
| C-H | OCN1[C]=CC=CC1 + [H] | 108.2 |
| C-H | OCN1C=[C]C=CC1 + [H] | 115.6 |
| C-H | OCN1C=C[C]=CC1 + [H] | 111.3 |
| C-H | OCN1C=CC=[C]C1 + [H] | 112.1 |
| C-H | OCN1[CH]C=CC=C1 + [H] | 68.9 |

## CC(=O)c1cc(F)nc(C(N)=O)c1

| bond | radicals formed | enthalpy of homolysis (kcal/mol) |
| --- | --- | --- |
| C-C | [CH3] + NC(=O)c1cc([C]=O)cc(F)n1 | 87.7 |
| C-C | C[C]=O + NC(=O)c1c[c]cc(F)n1 | 96.8 |
| C-F | CC(=O)c1c[c]nc(C(N)=O)c1 + [F] | 126.6 |
| C-C | CC(=O)c1c[c]nc(F)c1 + N[C]=O | 101.3 |
| C-N | CC(=O)c1cc(F)nc([C]=O)c1 + [NH2] | 106.0 |
| C-H | [CH2]C(=O)c1cc(F)nc(C(N)=O)c1 + [H] | 96.3 |
| C-H | CC(=O)c1[c]c(F)nc(C(N)=O)c1 + [H] | 116.2 |
| N-H | CC(=O)c1cc(F)nc(C([NH])=O)c1 + [H] | 117.1 |
| C-H | CC(=O)c1[c]c(C(N)=O)nc(F)c1 + [H] | 116.3 |

## CC(C)OC(=O)CCc1ccccc1

| bond | radicals formed | enthalpy of homolysis (kcal/mol) |
| --- | --- | --- |
| C-C | [CH3] + C[CH]OC(=O)CCc1ccccc1 | 90.3 |
| C-O | C[CH]C + [O]C(=O)CCc1ccccc1 | 91.5 |
| C-O | CC(C)[O] + O=[C]CCc1ccccc1 | 101.9 |
| C-C | CC(C)O[C]=O + [CH2]Cc1ccccc1 | 94.2 |
| C-C | [CH2]C(=O)OC(C)C + [CH2]c1ccccc1 | 74.8 |
| C-C | [CH2]CC(=O)OC(C)C + [c]1ccccc1 | 103.5 |
| C-H | [CH2]C(C)OC(=O)CCc1ccccc1 + [H] | 103.0 |
| C-H | C[C](C)OC(=O)CCc1ccccc1 + [H] | 99.4 |
| C-H | CC(C)OC(=O)[CH]Cc1ccccc1 + [H] | 95.4 |
| C-H | CC(C)OC(=O)C[CH]c1ccccc1 + [H] | 89.2 |
| C-H | CC(C)OC(=O)CCc1[c]cccc1 + [H] | 112.4 |
| C-H | CC(C)OC(=O)CCc1c[c]ccc1 + [H] | 112.5 |
| C-H | CC(C)OC(=O)CCc1cc[c]cc1 + [H] | 112.9 |

## O=CC(O)CO

| bond | radicals formed | enthalpy of homolysis (kcal/mol) |
| --- | --- | --- |
| C-C | [CH]=O + O[CH]CO | 80.7 |
| C-O | O=C[CH]CO + [OH] | 89.1 |
| C-C | O=C[CH]O + [CH2]O | 69.3 |
| C-O | [CH2]C(O)C=O + [OH] | 96.3 |
| C-H | O=[C]C(O)CO + [H] | 92.1 |
| C-H | O=C[C](O)CO + [H] | 80.5 |
| O-H | [O]C(C=O)CO + [H] | 109.0 |
| C-H | O=CC(O)[CH]O + [H] | 94.9 |
| O-H | [O]CC(O)C=O + [H] | 107.5 |

## CC(C)c1ccc(CCO)o1

| bond | radicals formed | enthalpy of homolysis (kcal/mol) |
| --- | --- | --- |
| C-C | [CH3] + C[CH]c1ccc(CCO)o1 | 73.7 |
| C-C | C[CH]C + OCCc1cc[c]o1 | 110.5 |
| C-C | CC(C)c1cc[c]o1 + [CH2]CO | 113.1 |
| C-C | [CH2]c1ccc(C(C)C)o1 + [CH2]O | 71.9 |
| C-O | [CH2]Cc1ccc(C(C)C)o1 + [OH] | 95.9 |
| C-H | [CH2]C(C)c1ccc(CCO)o1 + [H] | 102.6 |
| C-H | C[C](C)c1ccc(CCO)o1 + [H] | 82.6 |
| C-H | CC(C)c1[c]cc(CCO)o1 + [H] | 119.7 |
| C-H | CC(C)c1c[c]c(CCO)o1 + [H] | 119.8 |
| C-H | CC(C)c1ccc([CH]CO)o1 + [H] | 85.9 |
| C-H | CC(C)c1ccc(C[CH]O)o1 + [H] | 95.2 |
| O-H | CC(C)c1ccc(CC[O])o1 + [H] | 106.2 |

## CCCC(=S)CCl

| bond | radicals formed | enthalpy of homolysis (kcal/mol) |
| --- | --- | --- |
| C-C | [CH3] + [CH2]CC(=S)CCl | 89.9 |
| C-C | [CH2]C + [CH2]C(=S)CCl | 70.2 |
| C-C | [CH2]CC + S=[C]CCl | 86.1 |
| C-C | CCC[C]=S + [CH2]Cl | 81.1 |
| C-Cl | [CH2]C(=S)CCC + [Cl] | 64.5 |
| C-H | [CH2]CCC(=S)CCl + [H] | 101.2 |
| C-H | C[CH]CC(=S)CCl + [H] | 98.1 |
| C-H | CC[CH]C(=S)CCl + [H] | 81.0 |
| C-H | CCCC(=S)[CH]Cl + [H] | 78.3 |

## NC(=O)c1ccc2nc(C(F)(F)F)[nH]c2c1

| bond | radicals formed | enthalpy of homolysis (kcal/mol) |
| --- | --- | --- |
| C-N | [NH2] + O=[C]c1ccc2nc(C(F)(F)F)[nH]c2c1 | 98.3 |
| C-C | N[C]=O + FC(F)(F)c1nc2cc[c]cc2[nH]1 | 101.4 |
| C-C | NC(=O)c1ccc2n[c][nH]c2c1 + F[C](F)F | 110.1 |
| C-F | NC(=O)c1ccc2nc([C](F)F)[nH]c2c1 + [F] | 118.7 |
| N-H | [NH]C(=O)c1ccc2nc(C(F)(F)F)[nH]c2c1 + [H] | 110.6 |
| C-H | NC(=O)c1[c]cc2nc(C(F)(F)F)[nH]c2c1 + [H] | 111.2 |
| C-H | NC(=O)c1c[c]c2nc(C(F)(F)F)[nH]c2c1 + [H] | 115.2 |
| N-H | NC(=O)c1ccc2c(c1)[N]C(C(F)(F)F)=N2 + [H] | 102.6 |
| C-H | NC(=O)c1[c]c2[nH]c(C(F)(F)F)nc2cc1 + [H] | 113.1 |

## CC(C)c1nccc(NC2CNC3OCCC23)n1

| bond | radicals formed | enthalpy of homolysis (kcal/mol) |
| --- | --- | --- |
| C-C | [CH3] + C[CH]c1nccc(NC2CNC3OCCC23)n1 | 80.8 |
| C-C | C[CH]C + [c]1nccc(NC2CNC3OCCC23)n1 | 99.9 |
| C-N | CC(C)c1n[c]ccn1 + [NH]C1CNC2OCCC12 | 108.1 |
| C-N | CC(C)c1nccc([NH])n1 + [CH]1CNC2OCCC12 | 85.7 |
| C-H | [CH2]C(C)c1nccc(NC2CNC3OCCC23)n1 + [H] | 102.6 |
| C-H | C[C](C)c1nccc(NC2CNC3OCCC23)n1 + [H] | 88.8 |
| C-H | CC(C)c1n[c]cc(NC2CNC3OCCC23)n1 + [H] | 109.1 |
| C-H | CC(C)c1nc[c]c(NC2CNC3OCCC23)n1 + [H] | 116.1 |
| N-H | CC(C)c1nccc([N]C2CNC3OCCC23)n1 + [H] | 99.2 |
| C-H | CC(C)c1nccc(N[C]2CNC3OCCC23)n1 + [H] | 95.1 |
| C-H | CC(C)c1nccc(NC2[CH]NC3OCCC23)n1 + [H] | 94.0 |
| N-H | CC(C)c1nccc(NC2C[N]C3OCCC23)n1 + [H] | 101.5 |
| C-H | CC(C)c1nccc(NC2CN[C]3OCCC32)n1 + [H] | 98.8 |
| C-H | CC(C)c1nccc(NC2CNC3O[CH]CC23)n1 + [H] | 93.9 |
| C-H | CC(C)c1nccc(NC2CNC3OC[CH]C23)n1 + [H] | 100.2 |
| C-H | CC(C)c1nccc(NC2CNC3OCC[C]23)n1 + [H] | 104.3 |